Vibrations, computed (isolated molecules, harmonic)

**C=C/C=C/[N+](=O)[O-], C4H5NO2**

Frequencies (harmonic, cm-1): 75, 146, 174, 221, 361, 399, 573, 624, 747, 751, 864, 952, 966, 980, 992, 1033, 1197, 1251, 1306, 1325, 1387, 1458, 1583, 1648, 1700, 3155, 3174, 3194, 3252, 3254
Zero-point energy: 55.4 kcal/mol
Entropy at 298.15 K (vibrations below 60 cm^-1 counted as 60): 346.0 J/(mol K)
Rotational constants (GHz): 10.056, 1.233, 1.099

**O=P(O)(O)Oc1cccc([C@@H]2CO2)c1, C8H9O5P**

Frequencies (harmonic, cm-1): 22, 47, 65, 72, 141, 154, 184, 221, 240, 295, 328, 356, 387, 415, 419, 461, 494, 516, 570, 583, 641, 705, 716, 802, 841, 861, 892, 910, 917, 939, 960, 990, 991, 1020, 1033, 1057, 1061, 1099, 1104, 1158, 1174, 1176, 1190, 1263, 1280, 1305, 1333, 1344, 1429, 1481, 1522, 1536, 1641, 1660, 3107, 3140, 3182, 3201, 3206, 3218, 3218, 3855, 3860
Zero-point energy: 105.8 kcal/mol
Entropy at 298.15 K (vibrations below 60 cm^-1 counted as 60): 484.5 J/(mol K)
Rotational constants (GHz): 1.059, 0.401, 0.320

**O=C(O)N(Cl)[C@@H]1CO1, C3H4ClNO3**

Frequencies (harmonic, cm-1): 66, 93, 131, 187, 246, 388, 438, 501, 548, 601, 713, 770, 849, 920, 1000, 1046, 1116, 1153, 1166, 1177, 1254, 1318, 1410, 1466, 1530, 1794, 3135, 3152, 3240, 3805
Zero-point energy: 50.3 kcal/mol
Entropy at 298.15 K (vibrations below 60 cm^-1 counted as 60): 372.6 J/(mol K)
Rotational constants (GHz): 2.312, 1.688, 1.017

**NC(=O)c1snnc1CC(=O)[C@H]1CC[C@@H](CCO)CC1, C13H19N3O3S**

Frequencies (harmonic, cm-1): 13, 25, 29, 46, 57, 87, 96, 107, 135, 156, 166, 178, 198, 218, 236, 277, 282, 303, 331, 363, 383, 402, 435, 472, 494, 516, 521, 556, 562, 571, 614, 662, 674, 679, 704, 756, 775, 782, 815, 825, 852, 899, 916, 922, 936, 946, 959, 968, 1024, 1032, 1055, 1077, 1103, 1113, 1122, 1125, 1130, 1137, 1148, 1169, 1201, 1229, 1243, 1261, 1272, 1276, 1291, 1306, 1321, 1329, 1332, 1347, 1354, 1362, 1376, 1386, 1403, 1416, 1419, 1423, 1424, 1480, 1480, 1492, 1493, 1498, 1517, 1523, 1547, 1664, 1744, 1748, 3001, 3017, 3024, 3027, 3027, 3030, 3036, 3049, 3054, 3072, 3079, 3081, 3094, 3103, 3106, 3145, 3448, 3667, 3839
Zero-point energy: 201.8 kcal/mol
Entropy at 298.15 K (vibrations below 60 cm^-1 counted as 60): 610.5 J/(mol K)
Rotational constants (GHz): 0.669, 0.131, 0.118

**C=CC[C@@H]1C[C@@H]1[S@@](C)=O, C7H12OS**

Frequencies (harmonic, cm-1): 52, 71, 94, 147, 172, 220, 255, 263, 309, 375, 421, 439, 508, 645, 689, 706, 812, 848, 897, 933, 936, 947, 957, 971, 1019, 1040, 1066, 1083, 1112, 1123, 1126, 1182, 1218, 1270, 1311, 1321, 1333, 1334, 1422, 1455, 1461, 1474, 1488, 1492, 1694, 3029, 3043, 3075, 3133, 3138, 3148, 3154, 3155, 3159, 3164, 3230, 3233
Zero-point energy: 110.6 kcal/mol
Entropy at 298.15 K (vibrations below 60 cm^-1 counted as 60): 421.7 J/(mol K)
Rotational constants (GHz): 2.380, 0.908, 0.709

**C=CC[C@@H]1C[C@H]1[S@@](C)=O, C7H12OS**

Frequencies (harmonic, cm-1): 46, 62, 90, 118, 170, 214, 238, 307, 337, 371, 406, 436, 497, 636, 670, 700, 824, 887, 906, 934, 936, 945, 969, 982, 992, 1022, 1070, 1075, 1078, 1109, 1131, 1201, 1223, 1257, 1286, 1313, 1329, 1331, 1422, 1454, 1460, 1470, 1483, 1489, 1693, 3026, 3042, 3071, 3137, 3140, 3147, 3150, 3157, 3158, 3162, 3234, 3235
Zero-point energy: 110.4 kcal/mol
Entropy at 298.15 K (vibrations below 60 cm^-1 counted as 60): 425.3 J/(mol K)
Rotational constants (GHz): 2.625, 0.736, 0.694